**Geometry and vibrations (computed, gas phase, Å, at the energy minimum)**

Cc1cc(O)ccc1S, C7H8OS:

Vibrational wavenumbers, cm⁻¹: 117, 143, 160, 212, 234, 301, 316, 327, 382, 441, 475, 550, 577, 644, 712, 744, 824, 858, 931, 952, 975, 1022, 1060, 1088, 1152, 1195, 1204, 1282, 1322, 1346, 1419, 1464, 1490, 1503, 1528, 1643, 1656, 2720, 3031, 3093, 3130, 3156, 3184, 3213, 3849
Zero-point energy: 3.572 eV
Entropy at 298.15 K (vibrations below 60 cm^-1 counted as 60): 386.4 J/(mol K)
Rotational constants (GHz): 2.880, 0.950, 0.717

17
C7H8OS
H -0.7469 -2.3131 -1.5308
C -0.6324 1.5858 0.5746
C -0.3507 -0.7055 -0.1647
H -2.3153 2.3389 1.0604
C 1.5516 0.7755 0.0138
C 1.0238 -0.4778 -0.2921
H 1.1381 2.7792 0.6839
S 2.0376 -1.8167 -0.8475
C 0.7324 1.8072 0.4457
H -2.2301 0.1701 0.3704
H -0.4926 -2.8270 0.1292
C -0.9380 -2.0468 -0.4900
O -1.4028 2.6286 1.0030
C -1.1639 0.3393 0.2701
H 3.1881 -1.1387 -0.8148
H -2.0131 -2.0509 -0.3264
H 2.6140 0.9518 -0.0849

Cc1cc(S(C)(=O)=O)ccc1C(C)(C)C, C12H18O2S:

Vibrational wavenumbers, cm⁻¹: 30, 50, 77, 128, 129, 162, 194, 216, 218, 239, 249, 265, 280, 306, 325, 344, 361, 375, 411, 417, 426, 469, 506, 509, 542, 560, 603, 620, 708, 751, 779, 841, 851, 908, 921, 947, 951, 962, 974, 979, 985, 1018, 1047, 1049, 1064, 1098, 1146, 1163, 1192, 1223, 1242, 1244, 1294, 1316, 1318, 1350, 1376, 1399, 1402, 1415, 1427, 1435, 1459, 1463, 1484, 1490, 1494, 1504, 1510, 1514, 1517, 1532, 1536, 1609, 1644, 3034, 3037, 3042, 3052, 3060, 3104, 3106, 3114, 3116, 3117, 3137, 3163, 3166, 3169, 3176, 3188, 3205, 3234
Zero-point energy: 7.610 eV
Entropy at 298.15 K (vibrations below 60 cm^-1 counted as 60): 521.5 J/(mol K)
Rotational constants (GHz): 1.248, 0.280, 0.255

33
C12H18O2S
H -2.5367 0.9944 2.8727
H -0.4275 2.3404 3.3534
C 0.0872 1.7076 2.6296
O 1.9073 -0.6233 -4.2450
H -0.7769 3.3117 0.6099
H 0.3018 -3.3994 -2.8440
C 1.1764 -1.2168 -0.5302
H -0.9088 1.9294 -1.1287
S 1.7462 -1.5653 -3.1763
C 0.5073 -2.7257 -3.6708
H -1.9836 3.1305 1.8817
C 0.6024 -0.5864 0.5744
C -1.5214 2.6343 1.0286
C -0.1823 0.5746 0.3728
C 0.9307 -1.2058 1.9114
C -0.3303 1.0400 -0.9403
H 1.7714 -0.6919 2.3774
H 0.1384 0.8104 -3.0317
C -2.0356 0.4630 2.0623
C 1.0044 -0.7281 -1.8166
H -2.3013 2.4681 0.2865
O 2.8661 -2.3140 -2.6852
H 0.1047 -1.1884 2.6138
H -0.3852 -2.1848 -3.9719
H 1.7913 -2.0949 -0.3836
H 0.9268 2.2742 2.2249
C 0.2506 0.4126 -2.0335
H -2.7690 0.2669 1.2800
H -1.6974 -0.4946 2.4488
H 0.9283 -3.2708 -4.5131
C -0.8904 1.3238 1.5106
H 0.4810 0.8516 3.1662
H 1.2240 -2.2434 1.7659

Cc1cc(S(C)(=O)=O)ccc1CN, C9H13NO2S:

Vibrational wavenumbers, cm⁻¹: 32, 62, 95, 137, 140, 155, 212, 217, 251, 262, 273, 303, 324, 368, 411, 461, 472, 492, 529, 554, 604, 661, 740, 759, 782, 839, 865, 905, 917, 975, 977, 982, 1005, 1020, 1055, 1068, 1119, 1146, 1170, 1181, 1218, 1258, 1291, 1308, 1345, 1350, 1378, 1412, 1424, 1440, 1460, 1463, 1489, 1506, 1522, 1531, 1620, 1650, 1658, 3003, 3038, 3060, 3072, 3109, 3140, 3166, 3175, 3176, 3190, 3212, 3501, 3591
Zero-point energy: 5.782 eV
Entropy at 298.15 K (vibrations below 60 cm^-1 counted as 60): 478.6 J/(mol K)
Rotational constants (GHz): 1.673, 0.382, 0.345

26
C9H13NO2S
H 3.0187 0.6833 -0.5345
O -3.0594 -1.3655 2.2082
H 0.8233 0.0847 2.0227
H 2.6121 1.2646 1.0788
C 2.2802 1.2418 0.0433
C -1.6133 -0.6083 -0.2329
H 1.8710 0.9066 -2.6192
H 0.2986 0.7825 -3.3985
O -1.1061 -0.6158 3.5608
H 2.2553 2.2565 -0.3485
S -1.6427 -1.2797 2.4094
N 0.7534 2.6431 -2.4192
H -1.3293 -3.4262 1.4893
H 1.1452 3.0709 -3.2474
C -0.9257 -0.5564 0.9704
C 0.9255 0.6030 -0.0617
H -1.5378 -0.0699 -2.3049
H 0.0833 -2.8838 2.4544
C 0.8202 1.1829 -2.5233
C 0.3275 0.0425 1.0619
H -1.4123 -3.4173 3.2754
H -2.5949 -1.0572 -0.2754
C 0.2374 0.5536 -1.2867
H -0.2127 2.9383 -2.3620
C -1.0171 -0.0472 -1.3563
C -1.0004 -2.9269 2.3961

Cc1ccc(C(=O)O)c(-c2ccccc2)c1, C14H12O2:

Vibrational wavenumbers, cm⁻¹: 28, 34, 55, 79, 90, 108, 179, 240, 249, 301, 304, 352, 378, 411, 434, 512, 551, 587, 599, 608, 628, 637, 710, 720, 726, 749, 780, 799, 853, 860, 893, 910, 935, 988, 989, 1005, 1014, 1019, 1044, 1061, 1068, 1099, 1118, 1150, 1172, 1199, 1212, 1230, 1281, 1300, 1317, 1338, 1355, 1386, 1418, 1439, 1479, 1497, 1501, 1525, 1544, 1612, 1627, 1653, 1659, 1789, 3041, 3110, 3132, 3171, 3175, 3179, 3182, 3189, 3198, 3208, 3208, 3769
Zero-point energy: 6.072 eV
Entropy at 298.15 K (vibrations below 60 cm^-1 counted as 60): 494.6 J/(mol K)
Rotational constants (GHz): 0.767, 0.433, 0.302

28
C14H12O2
C 1.4024 2.0109 -2.4733
C 2.7064 1.5293 -2.4635
O 0.2432 -3.6984 -0.2948
C -0.8713 0.7386 1.0357
C 0.4488 1.4601 -1.6248
C 0.7849 0.4142 -0.7658
C -0.5100 -1.5111 0.2758
H -2.4938 2.2700 2.4803
H 0.5323 -2.9033 -2.3869
H 1.1252 2.8128 -3.1429
C -0.2228 -0.1423 0.1673
H -3.4278 0.9580 3.2063
H -0.5688 1.8268 -1.6409
H -2.7126 -1.4278 2.8586
C 2.0970 -0.0620 -0.7603
H -1.8477 1.3805 3.8550
H 3.4485 1.9601 -3.1205
C -1.7730 0.3041 2.0027
C -2.0211 -1.0640 2.1105
H 4.0653 0.1173 -1.5856
C 3.0516 0.4918 -1.6028
C 0.0267 -2.5604 -0.6316
H 2.3690 -0.8644 -0.0869
H -1.5890 -3.0183 1.3291
C -1.3922 -1.9582 1.2603
H -0.6389 1.7939 0.9635
O 0.1931 -2.1420 -1.8995
C -2.4254 1.2838 2.9350

Cc1ccc(Cl)cc1F, C7H6ClF:

Vibrational wavenumbers, cm⁻¹: 103, 120, 219, 238, 273, 311, 380, 455, 467, 559, 596, 666, 710, 771, 824, 880, 913, 963, 1016, 1068, 1099, 1148, 1215, 1258, 1294, 1319, 1422, 1442, 1491, 1502, 1532, 1629, 1660, 3048, 3115, 3138, 3187, 3220, 3227
Zero-point energy: 3.005 eV
Entropy at 298.15 K (vibrations below 60 cm^-1 counted as 60): 372.8 J/(mol K)
Rotational constants (GHz): 3.062, 0.864, 0.677

15
C7H6ClF
Cl 2.4447 -0.1243 -2.8626
C 1.6964 -0.6122 -0.3135
H 2.6700 -1.0604 -0.1884
H -1.7335 1.1030 1.9477
C 0.7896 -0.5626 0.7400
C -1.4668 0.0719 1.7198
C 0.0866 0.5085 -1.7260
C 1.3332 -0.0739 -1.5386
H -1.0571 -0.3861 2.6169
H -2.3865 -0.4475 1.4541
F -1.9886 1.0914 -0.8232
H 1.0696 -0.9798 1.6977
C -0.4723 0.0091 0.6003
C -0.7790 0.5314 -0.6498
H -0.2062 0.9312 -2.6744

Cc1ccc(N(C)C)c(C2CC2)c1, C12H17N:

Vibrational wavenumbers, cm⁻¹: 33, 43, 92, 99, 130, 177, 202, 228, 254, 304, 314, 341, 357, 377, 403, 484, 514, 548, 554, 597, 701, 721, 762, 796, 831, 842, 883, 893, 928, 951, 957, 977, 1019, 1048, 1064, 1075, 1077, 1094, 1119, 1122, 1158, 1176, 1187, 1194, 1210, 1228, 1231, 1253, 1315, 1325, 1354, 1407, 1418, 1444, 1450, 1472, 1476, 1492, 1496, 1503, 1506, 1509, 1514, 1529, 1548, 1622, 1661, 2957, 2963, 3036, 3078, 3078, 3100, 3124, 3131, 3136, 3144, 3151, 3166, 3174, 3186, 3207, 3226, 3242
Zero-point energy: 7.171 eV
Entropy at 298.15 K (vibrations below 60 cm^-1 counted as 60): 472.7 J/(mol K)
Rotational constants (GHz): 0.925, 0.743, 0.448

30
C12H17N
H -1.4373 2.3427 2.5427
C -2.0797 1.3603 -1.1365
C -0.6089 1.6823 2.3333
H -1.9124 -0.3799 -3.1672
H 4.2814 -0.0490 0.1946
H -2.1060 -1.8196 -2.1426
H 2.4573 -1.4707 -2.1663
C 1.4010 -0.3087 0.8177
C 0.0548 -0.0837 0.5455
C -0.4193 -0.3287 -0.7606
H -1.6363 1.8147 -2.0334
H 3.8569 -1.4334 1.1923
H 1.7750 -0.1225 1.8172
C 0.4611 -0.8373 -1.7137
C 1.7979 -1.0726 -1.4058
H 0.3255 2.1713 2.0974
H -1.9215 0.1949 1.3621
H 4.2242 -1.6576 -0.5183
H 0.1094 -1.0497 -2.7124
H -1.6915 1.8760 -0.2626
C -0.5338 0.3710 3.0552
H -1.3309 0.1267 3.7406
C -2.3158 -0.7550 -2.2160
C -0.8850 0.3906 1.5941
N -1.7848 -0.0656 -1.0573
C 2.2928 -0.7935 -0.1392
H -3.1596 1.5017 -1.1751
H -3.3955 -0.6134 -2.2354
H 0.4380 0.0060 3.3492
C 3.7426 -0.9974 0.2005